# Reaction enthalpies from bond strengths (calculated, isolated molecules, 298.15 K, bond dissociation enthalpies in kJ/mol, ±1.9 kJ/mol)

CCCC(N)CS(C)(=O)=O + water, O → CS(=O)(=O)CO + CCCCN
Broken: C-C in CCCC(N)CS(C)(=O)=O 363, O-H in water, O 496
Formed: C-O in CS(=O)(=O)CO 406, C-H in CCCCN 385
ΔH = 859 - 791 = 68 kJ/mol

CC#CO + methane, C → CCC#CO + hydrogen, [H][H]
Broken: C-H in CC#CO 380, C-H in methane, C 438
Formed: C-C in CCC#CO 327, H-H in hydrogen, [H][H] 435
ΔH = 818 - 762 = 56 kJ/mol